Reaction energies, calculated (isolated molecules, 298.15 K, from a machine-learned potential, ±0.8 kcal/mol)

{"reaction": "2-phenylpyridine, c1ccc(-c2ccccn2)cc1 + chlorine, ClCl ⇌ 2-(4-chlorophenyl)pyridine, Clc1ccc(-c2ccccn2)cc1 + hydrogen chloride, Cl", "type": "chlorination of the aromatic ring", "heat_of_reaction_kcal_per_mol": -29.6, "gibbs_energy_of_reaction_kcal_per_mol": -29.2}
{"reaction": "2-phenylpyridine, c1ccc(-c2ccccn2)cc1 + nitric acid, O[N+](=O)[O-] ⇌ O=[N+]([O-])c1ccccc1-c1ccccn1 + water, O", "type": "nitration of the aromatic ring with nitric acid", "heat_of_reaction_kcal_per_mol": -25.8, "gibbs_energy_of_reaction_kcal_per_mol": -24.3}
{"reaction": "2-phenylpyridine, c1ccc(-c2ccccn2)cc1 + chlorine, ClCl ⇌ Clc1ccnc(-c2ccccc2)c1 + hydrogen chloride, Cl", "type": "chlorination of the aromatic ring", "heat_of_reaction_kcal_per_mol": -29.4, "gibbs_energy_of_reaction_kcal_per_mol": -28.8}
{"reaction": "2-phenylpyridine, c1ccc(-c2ccccn2)cc1 + nitric acid, O[N+](=O)[O-] ⇌ O=[N+]([O-])c1ccnc(-c2ccccc2)c1 + water, O", "type": "nitration of the aromatic ring with nitric acid", "heat_of_reaction_kcal_per_mol": -28.5, "gibbs_energy_of_reaction_kcal_per_mol": -27.0}